Conformers (computed, isolated molecules, atoms numbered as in the SMILES, hydrogens last, from a machine-learned potential, ±0.1 kcal/mol):

C=C[C@H](S/C=C/c1ccc([N+](=O)[O-])cc1)[C@H]1CO1

conformer: shape, ΔE (kcal/mol)
1: C1-C2-C3-S4 -115°; C2-C3-S4-C5 -64°; C3-S4-C5-C6 155°; C5-C6-C7-C8 -10°; C9-C10-N11-O12 1°, 0.00
2: C1-C2-C3-S4 -114°; C2-C3-S4-C5 -66°; C3-S4-C5-C6 159°; C5-C6-C7-C8 171°; C9-C10-N11-O12 0°, 0.01
3: C1-C2-C3-S4 126°; C2-C3-S4-C5 -60°; C3-S4-C5-C6 -152°; C5-C6-C7-C8 -168°; C9-C10-N11-O12 -179°, 0.11
4: C1-C2-C3-S4 -113°; C2-C3-S4-C5 67°; C3-S4-C5-C6 155°; C5-C6-C7-C8 -10°; C9-C10-N11-O12 2°, 0.49
5: C1-C2-C3-S4 -122°; C2-C3-S4-C5 165°; C3-S4-C5-C6 -155°; C5-C6-C7-C8 12°; C9-C10-N11-O12 179°, 0.92

C=C[C@H](S/C=C\c1ccc([N+](=O)[O-])cc1)[C@H]1CO1

1: C1-C2-C3-S4 127°; C2-C3-S4-C5 -57°; C3-S4-C5-C6 -163°; C5-C6-C7-C8 160°; C9-C10-N11-O12 -1°, 0.00
2: C1-C2-C3-S4 -115°; C2-C3-S4-C5 67°; C3-S4-C5-C6 168°; C5-C6-C7-C8 18°; C9-C10-N11-O12 179°, 0.21
3: C1-C2-C3-S4 129°; C2-C3-S4-C5 -55°; C3-S4-C5-C6 -178°; C5-C6-C7-C8 11°; C9-C10-N11-O12 180°, 0.22
4: C1-C2-C3-S4 -113°; C2-C3-S4-C5 -71°; C3-S4-C5-C6 -174°; C5-C6-C7-C8 -19°; C9-C10-N11-O12 -180°, 0.43